# Tautomeric equilibria, calculated (isolated molecules, 298.15 K, machine-learned potential, ±1.9 kJ/mol)

tautomer A: tautomer B; ΔH (A to B) (kJ/mol); ΔG (A to B) (kJ/mol)
CC(=O)c1nsnc1S: CC(=O)c1ns[nH]c1=S; 77; 74
CC(=O)c1nsnc1S: C=C(O)c1ns[nH]c1=S; 91; 94
CC(=O)c1nsnc1S: C=C(O)c1nsnc1S; 48; 49
CS(=O)(=O)c1cc(S)n[nH]1: CS(=O)(=O)c1cc(S)[nH]n1; 1; 1
CS(=O)(=O)c1cc(S)n[nH]1: CS(=O)(=O)c1cc(=S)[nH][nH]1; 57; 59
CS(=O)(=O)c1cc(S)n[nH]1: CS(=O)(=O)C1=NNC(=S)C1; 40; 41
CS(=O)(=O)c1cc(S)n[nH]1: CS(=O)(=O)C1=NN=C(S)C1; 72; 72
CC(=O)NC=CC(C=O)S(C)(=O)=O: CC(O)=NC=CC(C=O)S(C)(=O)=O; 52; 52
CC(=O)NC=CC(C=O)S(C)(=O)=O: CC(=O)N=CCC(C=O)S(C)(=O)=O; 32; 30
CC(=O)NC=CC(C=O)S(C)(=O)=O: C=C(O)NC=CC(C=O)S(C)(=O)=O; 107; 105
CC(=O)NC=CC(C=O)S(C)(=O)=O: C=C(O)N=CCC(=CO)S(C)(=O)=O; 102; 107
CC(=O)c1ccc2cccc([N+](=O)[O-])c2c1: C=C(O)c1ccc2cccc([N+](=O)[O-])c2c1; 52; 53
O=C(O)Cc1ccc[nH]1: OC(O)=Cc1ccc[nH]1; 88; 88
CCCNC(=O)C(N)CO: CCCNC(O)C(N)C=O; 82; 81
CCCNC(=O)C(N)CO: CCCN=C(O)C(N)CO; 54; 55
CCCNC(=O)C(N)CO: CCCNC(O)C(N)=CO; 120; 119
CCCNC(=O)C(N)CO: CCCNC(O)=C(N)CO; 114; 111
CC(=O)OCNC(=O)NCOC(C)=O: C=C(O)OCNC(=O)NCOC(C)=O; 122; 121
CC(=O)OCNC(=O)NCOC(C)=O: C=C(O)OCNC(=O)NCOC(=C)O; 224; 231
CC(=O)OCNC(=O)NCOC(C)=O: C=C(O)OCNC(O)=NCOC(C)=O; 173; 177
CC(=O)OCNC(=O)NCOC(C)=O: CC(=O)OCN=C(O)NCOC(C)=O; 87; 82
CC(=O)OCNS(=O)(=O)c1cccc(Br)c1: C=C(O)OCNS(=O)(=O)c1cccc(Br)c1; 114; 116